# Effects of one substituent, calculated (isolated molecules, 298.15 K, from a machine-learned potential, ±0.02 eV)

## Bond dissociation enthalpy

substituent	molecule	product	bond dissociation enthalpy (eV)
dimethylamino	CC(C)c1ccncc1N(C)C	CC(C)c1ccn[c]c1N(C)C + [H]	4.561
methoxy	COc1cnccc1C(C)C	COc1[c]nccc1C(C)C + [H]	4.566
acetyl	CC(=O)c1cnccc1C(C)C	CC(=O)c1[c]nccc1C(C)C + [H]	4.568
isopropyl	CC(C)c1ccncc1C(C)C	CC(C)c1[c]nccc1C(C)C + [H]	4.573
hydroxy	CC(C)c1ccncc1O	CC(C)c1ccn[c]c1O + [H]	4.587
cyclopropyl	CC(C)c1ccncc1C1CC1	CC(C)c1ccn[c]c1C1CC1 + [H]	4.598
vinyl	C=Cc1cnccc1C(C)C	C=Cc1[c]nccc1C(C)C + [H]	4.611
acetamido	CC(=O)Nc1cnccc1C(C)C	CC(=O)Nc1[c]nccc1C(C)C + [H]	4.622
ethyl	CCc1cnccc1C(C)C	CCc1[c]nccc1C(C)C + [H]	4.626
methyl	Cc1cnccc1C(C)C	Cc1[c]nccc1C(C)C + [H]	4.631
benzyl	CC(C)c1ccncc1Cc1ccccc1	CC(C)c1ccn[c]c1Cc1ccccc1 + [H]	4.633
H	CC(C)c1ccncc1	CC(C)c1c[c]ncc1 + [H]	4.644
methylsulfonyl	CC(C)c1ccncc1S(C)(=O)=O	CC(C)c1ccn[c]c1S(C)(=O)=O + [H]	4.652
mercapto	CC(C)c1ccncc1S	CC(C)c1ccn[c]c1S + [H]	4.669
acetoxy	CC(=O)Oc1cnccc1C(C)C	CC(=O)Oc1[c]nccc1C(C)C + [H]	4.676
trifluoromethyl	CC(C)c1ccncc1C(F)(F)F	CC(C)c1ccn[c]c1C(F)(F)F + [H]	4.677
fluoro	CC(C)c1ccncc1F	CC(C)c1ccn[c]c1F + [H]	4.680
ethynyl	C#Cc1cnccc1C(C)C	C#Cc1[c]nccc1C(C)C + [H]	4.683
cyano	CC(C)c1ccncc1C#N	CC(C)c1ccn[c]c1C#N + [H]	4.698
nitro	CC(C)c1ccncc1[N+](=O)[O-]	CC(C)c1ccn[c]c1[N+](=O)[O-] + [H]	4.724

## Hydration of the carbonyl group with O

substituent	molecule	product	reaction enthalpy (eV)
phenoxy	O=C(COc1ccccc1)Cc1ccco1	OC(O)(COc1ccccc1)Cc1ccco1	-0.356
hydroxy	O=C(CO)Cc1ccco1	OCC(O)(O)Cc1ccco1	-0.327
trifluoromethyl	O=C(Cc1ccco1)CC(F)(F)F	OC(O)(Cc1ccco1)CC(F)(F)F	-0.312
H	2-(2-oxopropyl)furan (CC(=O)Cc1ccco1)	CC(O)(O)Cc1ccco1	-0.288
dimethylphosphino	CP(C)CC(=O)Cc1ccco1	CP(C)CC(O)(O)Cc1ccco1	-0.276
methyl	CCC(=O)Cc1ccco1	CCC(O)(O)Cc1ccco1	-0.261

## Proton affinity

substituent	molecule	product	proton affinity (eV)
cyano	N#CCC(=N)O	N#CCC(=N)[OH2+]	7.078
fluoro	N=C(O)CF	N=C([OH2+])CF	7.250
trifluoromethoxy	N=C(O)COC(F)(F)F	N=C([OH2+])COC(F)(F)F	7.255
chloro	N=C(O)CCl	N=C([OH2+])CCl	7.354
bromo	N=C(O)CBr	N=C([OH2+])CBr	7.429
4-nitrophenyl	N=C(O)Cc1ccc([N+](=O)[O-])cc1	N=C([OH2+])Cc1ccc([N+](=O)[O-])cc1	7.505
difluoromethyl	N=C(O)CC(F)F	N=C([OH2+])CC(F)F	7.579
methyl	CCC(=N)O	CCC(=N)[OH2+]	7.629
ethyl	CCCC(=N)O	CCCC(=N)[OH2+]	7.687
cyanomethyl	N#CCCC(=N)O	N#CCCC(=N)[OH2+]	7.713
vinyl	C=CCC(=N)O	C=CCC(=N)[OH2+]	7.738
isopropyl	CC(C)CC(=N)O	CC(C)CC(=N)[OH2+]	7.790
chloromethyl	N=C(O)CCCl	N=C([OH2+])CCCl	7.817
2-thienyl	N=C(O)Cc1cccs1	N=C([OH2+])Cc1cccs1	7.828
tert-butyl	CC(C)(C)CC(=N)O	CC(C)(C)CC(=N)[OH2+]	7.836
cyclobutyl	N=C(O)CC1CCC1	N=C([OH2+])CC1CCC1	7.859
phenyl	N=C(O)Cc1ccccc1	N=C([OH2+])Cc1ccccc1	7.869
2-furyl	N=C(O)Cc1ccco1	N=C([OH2+])Cc1ccco1	7.967
allyl	C=CCCC(=N)O	C=CCCC(=N)[OH2+]	8.070
benzyl	N=C(O)CCc1ccccc1	N=C([OH2+])CCc1ccccc1	8.175